**Conformers, computed (gas phase, atoms numbered as in the SMILES, hydrogens last, machine-learned potential, ±0.4 kJ/mol)**

**C[C@](N)(c1cccnc1)[C@H](N)NC(=O)[C@@H]1CN[C@H](C(F)(F)F)C1**

conformer: shape | ΔE (kJ/mol)
- 1: C1-C2-N3-H27 60°; C1-C2-C4-C5 163°; C1-C2-C10-N11 62°; C2-C10-N11-H34 175°; C2-C10-N12-C13 -162°; hydrogen bond N12-H···N17 2.14 Å | 0.00
- 2: C1-C2-N3-H27 51°; C1-C2-C4-C5 126°; C1-C2-C10-N11 -61°; C2-C10-N11-H34 163°; C2-C10-N12-C13 -160° | 3.03
- 3: C1-C2-N3-H27 51°; C1-C2-C4-C5 126°; C1-C2-C10-N11 -60°; C2-C10-N11-H34 163°; C2-C10-N12-C13 -160° | 7.44
- 4: C1-C2-N3-H27 56°; C1-C2-C4-C5 -70°; C1-C2-C10-N11 -65°; C2-C10-N11-H34 167°; C2-C10-N12-C13 -115° | 10.58

**C[C@](N)(c1cccnc1)[C@H](N)NC(=O)[C@@H]1CN[C@@H](C(F)(F)F)C1**

- 1: C1-C2-N3-H27 74°; C1-C2-C4-C5 -82°; C1-C2-C10-N11 -64°; C2-C10-N11-H34 -166°; C2-C10-N12-C13 -124°; hydrogen bond N12-H···N17 2.05 Å | 0.00
- 2: C1-C2-N3-H27 63°; C1-C2-C4-C5 -57°; C1-C2-C10-N11 -61°; C2-C10-N11-H34 80°; C2-C10-N12-C13 -118° | 1.09
- 3: C1-C2-N3-H27 51°; C1-C2-C4-C5 123°; C1-C2-C10-N11 -64°; C2-C10-N11-H34 -85°; C2-C10-N12-C13 -124° | 11.73
- 4: C1-C2-N3-H27 -170°; C1-C2-C4-C5 -61°; C1-C2-C10-N11 -65°; C2-C10-N11-H34 100°; C2-C10-N12-C13 -106°; hydrogen bond N11-H···N3 2.27 Å | 15.96
- 5: C1-C2-N3-H27 153°; C1-C2-C4-C5 146°; C1-C2-C10-N11 -172°; C2-C10-N11-H34 -75°; C2-C10-N12-C13 -159°; hydrogen bond N3-H···N11 2.29 Å | 17.82

**C[C@](N)(c1cccnc1)[C@@H](N)NC(=O)[C@H]1CN[C@@H](C(F)(F)F)C1**

- 1: C1-C2-N3-H27 -54°; C1-C2-C4-C5 -10°; C1-C2-C10-N11 -61°; C2-C10-N11-H34 79°; C2-C10-N12-C13 161° | 0.00
- 2: C1-C2-N3-H27 39°; C1-C2-C4-C5 167°; C1-C2-C10-N11 -62°; C2-C10-N11-H34 -70°; C2-C10-N12-C13 115°; hydrogen bond N12-H···N17 2.24 Å | 0.66
- 3: C1-C2-N3-H27 -52°; C1-C2-C4-C5 168°; C1-C2-C10-N11 -57°; C2-C10-N11-H34 -164°; C2-C10-N12-C13 154° | 2.32
- 4: C1-C2-N3-H27 -50°; C1-C2-C4-C5 -30°; C1-C2-C10-N11 65°; C2-C10-N11-H34 69°; C2-C10-N12-C13 90° | 4.90
- 5: C1-C2-N3-H27 44°; C1-C2-C4-C5 -60°; C1-C2-C10-N11 -177°; C2-C10-N11-H34 -175°; C2-C10-N12-C13 105° | 10.21

**C[C@H](N)[C@](CCS(C)(=O)=O)(OC(F)(F)F)c1nnns1**

- 1: C1-C2-N3-H25 -178°; C1-C2-C4-C5 -53°; C2-C4-C5-C6 -170°; C4-C5-C6-S7 177°; C5-C6-S7-C8 178° | 0.00
- 2: C1-C2-N3-H25 -55°; C1-C2-C4-C5 -53°; C2-C4-C5-C6 -157°; C4-C5-C6-S7 -73°; C5-C6-S7-C8 -56° | 1.82
- 3: C1-C2-N3-H25 44°; C1-C2-C4-C5 45°; C2-C4-C5-C6 61°; C4-C5-C6-S7 -153°; C5-C6-S7-C8 -177° | 4.55
- 4: C1-C2-N3-H25 1°; C1-C2-C4-C5 178°; C2-C4-C5-C6 69°; C4-C5-C6-S7 -111°; C5-C6-S7-C8 -175°; hydrogen bond N3-H···O9 2.15 Å | 5.48
- 5: C1-C2-N3-H25 45°; C1-C2-C4-C5 -59°; C2-C4-C5-C6 -46°; C4-C5-C6-S7 -81°; C5-C6-S7-C8 92° | 9.75